Calculated reaction enthalpies from bond strengths (gas phase, 298.15 K, bond dissociation enthalpies in kJ/mol, ±2 kJ/mol)

N#Cc1nccc(C=O)n1 + chlorine (ClCl) → N#Cc1nccc(Cl)n1 + O=CCl; broken C-C in N#Cc1nccc(C=O)n1 385.0, Cl-Cl in chlorine (ClCl) 242.0; formed C-Cl in N#Cc1nccc(Cl)n1 385.7, C-Cl in O=CCl 347.1; ΔH 627.0 - 732.8 = -105.8 kJ/mol

N#Cc1ncccn1 + water (O) → N#Cc1ncc(O)cn1 + hydrogen ([H][H]); broken C-H in N#Cc1ncccn1 481.7, O-H in water (O) 496.4; formed C-O in N#Cc1ncc(O)cn1 471.2, H-H in hydrogen ([H][H]) 435.4; ΔH 978.1 - 906.6 = 71.5 kJ/mol